## Conformers of C=CC/C=[N+](/C)[O-] (computed, isolated molecules, atoms numbered as in the SMILES, hydrogens last, ±0.1 kcal/mol)

{"conformer": "1", "shape": "C1-C2-C3-C4 121°; C2-C3-C4-N5 76°", "delta_e_kcal_per_mol": 0.00}
{"conformer": "2", "shape": "C1-C2-C3-C4 105°; C2-C3-C4-N5 -82°", "delta_e_kcal_per_mol": 0.82}
{"conformer": "3", "shape": "C1-C2-C3-C4 -10°; C2-C3-C4-N5 113°", "delta_e_kcal_per_mol": 3.00}